**Calculated conformers (gas phase, atoms numbered as in the SMILES, hydrogens last, machine-learned potential, ±0.4 kJ/mol)**

C=CCCC[C@H](Cl)c1cccs1:

conformer,shape,energy above the lowest (kJ/mol)
1,C1-C2-C3-C4 117°; C2-C3-C4-C5 179°; C3-C4-C5-C6 179°; C4-C5-C6-Cl7 -175°; C5-C6-C8-C9 -125°,0.0
2,C1-C2-C3-C4 -118°; C2-C3-C4-C5 -177°; C3-C4-C5-C6 178°; C4-C5-C6-Cl7 -174°; C5-C6-C8-C9 -124°,0.4
3,C1-C2-C3-C4 -1°; C2-C3-C4-C5 -178°; C3-C4-C5-C6 177°; C4-C5-C6-Cl7 -175°; C5-C6-C8-C9 -126°,0.9
4,C1-C2-C3-C4 -120°; C2-C3-C4-C5 65°; C3-C4-C5-C6 -178°; C4-C5-C6-Cl7 -63°; C5-C6-C8-C9 -127°,1.1
5,C1-C2-C3-C4 118°; C2-C3-C4-C5 173°; C3-C4-C5-C6 62°; C4-C5-C6-Cl7 -177°; C5-C6-C8-C9 -123°,1.2

C[Si](C)(C)[C@H](O)CCCO:

conformer,shape,energy above the lowest (kJ/mol)
1,C1-Si2-C5-O6 -56°; Si2-C5-O6-H21 172°; Si2-C5-C7-C8 -167°; C5-C7-C8-C9 -70°; C7-C8-C9-O10 76°; hydrogen bond O6-H···O10 1.83 Å,0.0
2,C1-Si2-C5-O6 -50°; Si2-C5-O6-H21 54°; Si2-C5-C7-C8 -164°; C5-C7-C8-C9 -70°; C7-C8-C9-O10 75°; hydrogen bond O10-H···O6 1.84 Å,1.7
3,C1-Si2-C5-O6 46°; Si2-C5-O6-H21 162°; Si2-C5-C7-C8 57°; C5-C7-C8-C9 72°; C7-C8-C9-O10 -76°; hydrogen bond O10-H···O6 1.85 Å,2.9
4,C1-Si2-C5-O6 -70°; Si2-C5-O6-H21 55°; Si2-C5-C7-C8 56°; C5-C7-C8-C9 72°; C7-C8-C9-O10 -75°; hydrogen bond O10-H···O6 1.84 Å,6.6
5,C1-Si2-C5-O6 -169°; Si2-C5-O6-H21 49°; Si2-C5-C7-C8 175°; C5-C7-C8-C9 49°; C7-C8-C9-O10 -81°; hydrogen bond O10-H···O6 1.95 Å,6.7

c1cc2c([nH]1)CC[C@H](CCCN1CCCNC1)CN2:

conformer,shape,energy above the lowest (kJ/mol)
1,C7-C8-C9-C10 -67°; C8-C9-C10-C11 174°; C9-C10-C11-N12 168°; C10-C11-N12-C13 -172°; C11 on N12 equatorial,0.0
2,C7-C8-C9-C10 164°; C8-C9-C10-C11 -178°; C9-C10-C11-N12 -52°; C10-C11-N12-C13 175°; C11 on N12 equatorial,0.6
3,C7-C8-C9-C10 57°; C8-C9-C10-C11 179°; C9-C10-C11-N12 175°; C10-C11-N12-C13 73°; C11 on N12 equatorial,1.2
4,C7-C8-C9-C10 166°; C8-C9-C10-C11 -179°; C9-C10-C11-N12 -171°; C10-C11-N12-C13 168°; C11 on N12 equatorial,1.6
5,C7-C8-C9-C10 53°; C8-C9-C10-C11 61°; C9-C10-C11-N12 171°; C10-C11-N12-C13 72°; C11 on N12 equatorial,1.7